## Electron affinities of radicals, computed (isolated molecules, 298.15 K, ±2 kJ/mol)

| radical | anion | electron affinity (kJ/mol) |
| --- | --- | --- |
| N#C[CH]Oc1ccccc1 | N#C[CH-]Oc1ccccc1 | 161 |
| CC1C(Cl)CCC1O[CH]C=O | CC1C(Cl)CCC1O[CH-]C=O | 179 |
| COc1cccc([N]CO)c1 | COc1cccc([N-]CO)c1 | 186 |
| COC(=O)[C]1CC(Cl)C(=O)O1 | COC(=O)[C-]1CC(Cl)C(=O)O1 | 199 |
| COC(=O)C1C[C](Cl)C(=O)O1 | COC(=O)C1C[C-](Cl)C(=O)O1 | 212 |
| COc1cccc(NC[O])c1 | COc1cccc(NC[O-])c1 | 239 |
| CC(C)(C)C[N]C(=O)c1cccc(C=O)c1 | CC(C)(C)C[N-]C(=O)c1cccc(C=O)c1 | 316 |
| [O]P(=O)(O)OC(=O)COc1ccccc1 | O=C(COc1ccccc1)OP(=O)([O-])O | 481 |